**Tautomeric equilibria (calculated, gas phase, 298.15 K, machine-learned potential, ±0.02 eV)**

tautomer A: tautomer B | ΔH (A to B) (eV) | ΔG (A to B) (eV)
COC(O)=CS(=O)(=O)NCC(=O)O: COC(=O)CS(=O)(=O)NCC(=O)O | -0.750 | -0.743
COC(O)=CS(=O)(=O)NC=C(O)O: COC(=O)CS(=O)(=O)NCC(=O)O | -1.558 | -1.564
COC(=O)CS(=O)(=O)NC=C(O)O: COC(=O)CS(=O)(=O)NCC(=O)O | -0.994 | -0.974
COC(O)=CS(=O)(=O)NCC(F)(F)F: COC(=O)CS(=O)(=O)NCC(F)(F)F | -0.739 | -0.742